Calculated enthalpies of isomers (gas phase, 298.15 K)

C10H17N (±0.9 kJ/mol):

{"isomer": "CC[C@@H]1C=C[C@H](N(C)C)C=C1", "relative_enthalpy_kj_per_mol": 0.0}
{"isomer": "CC[C@@H]1C=C[C@@H](N(C)C)C=C1", "relative_enthalpy_kj_per_mol": 0.7}

C7H13NOS (±0.8 kJ/mol):

{"isomer": "CSC/C=C/CNC(C)=O", "relative_enthalpy_kj_per_mol": 0.0}
{"isomer": "CSC/C=C\\CNC(C)=O", "relative_enthalpy_kj_per_mol": 4.5}

C12H28N2O3SSi (±1.2 kJ/mol):

{"isomer": "CN(C)CO[C@]1(S(C)(=O)=O)CNC[C@@H]1C[Si](C)(C)C", "relative_enthalpy_kj_per_mol": 0.0}
{"isomer": "CN(C)CO[C@]1(S(C)(=O)=O)CNC[C@H]1C[Si](C)(C)C", "relative_enthalpy_kj_per_mol": 8.1}

C14H17F2NO2S (±1.3 kJ/mol):

{"isomer": "N[C@]1(C(F)F)C[C@@H](OCc2ccc(C=O)cc2)CCS1", "relative_enthalpy_kj_per_mol": 0.0}
{"isomer": "N[C@]1(C(F)F)C[C@H](OCc2ccc(C=O)cc2)CCS1", "relative_enthalpy_kj_per_mol": 8.8}

C13H12F3NO (±1.2 kJ/mol):

{"isomer": "NC(=O)/C(=C/c1ccc(C(F)(F)F)cc1)C1CC1", "relative_enthalpy_kj_per_mol": 0.0}
{"isomer": "NC(=O)/C(=C\\c1ccc(C(F)(F)F)cc1)C1CC1", "relative_enthalpy_kj_per_mol": 9.0}

C10H13NO (±0.9 kJ/mol):

{"isomer": "CN(C)/C=C/Oc1ccccc1", "relative_enthalpy_kj_per_mol": 0.0}
{"isomer": "CN(C)/C=C\\Oc1ccccc1", "relative_enthalpy_kj_per_mol": 2.7}

C10H10N2O2 (±3 kJ/mol):

{"isomer": "CC(=O)Nc1c[nH]c2cc(O)ccc12", "relative_enthalpy_kj_per_mol": 0.0}
{"isomer": "N#CC[C@H](C(=O)O)c1ccc(N)cc1", "relative_enthalpy_kj_per_mol": 4.4}
{"isomer": "CC(=O)Nc1ccc2c(O)c[nH]c2c1", "relative_enthalpy_kj_per_mol": 16.1}
{"isomer": "CC(=O)c1nc2ccc(CO)cc2[nH]1", "relative_enthalpy_kj_per_mol": 19.8}
{"isomer": "N#Cc1cccc(NC(=O)CCO)c1", "relative_enthalpy_kj_per_mol": 41.0}
{"isomer": "Nc1ccc(/C=C/C=N/C(=O)O)cc1", "relative_enthalpy_kj_per_mol": 54.6}
{"isomer": "N#CCC(=O)Nc1cccc(CO)c1", "relative_enthalpy_kj_per_mol": 56.7}
{"isomer": "Nc1ccc(/N=C/C=C\\C(=O)O)cc1", "relative_enthalpy_kj_per_mol": 82.6}
{"isomer": "N#CC[C@H](O)C(=O)Cc1ccncc1", "relative_enthalpy_kj_per_mol": 108.1}
{"isomer": "O=C(O)C/N=C/C=C/c1ccncc1", "relative_enthalpy_kj_per_mol": 113.3}
{"isomer": "O=C1N[C@H]([C@H]2CO2)[C@H]1c1ccncc1", "relative_enthalpy_kj_per_mol": 220.7}
{"isomer": "CO/C(Cc1ccc(C#N)cc1)=N/O", "relative_enthalpy_kj_per_mol": 246.7}

C7H13O4PS (±2 kJ/mol):

{"isomer": "CP(C)CC(=O)/C=C(\\O)S(C)(=O)=O", "relative_enthalpy_kj_per_mol": 0.0}
{"isomer": "CP(C)C(=O)CCC(=O)S(C)(=O)=O", "relative_enthalpy_kj_per_mol": 11.1}
{"isomer": "CP(C)COC(=O)/C=C/S(C)(=O)=O", "relative_enthalpy_kj_per_mol": 25.0}
{"isomer": "CP(C)C(=O)/C=C/[C@H](O)S(C)(=O)=O", "relative_enthalpy_kj_per_mol": 49.0}